Calculated conformers (gas phase, atoms numbered as in the SMILES, hydrogens last, machine-learned potential, ±0.004 eV)

Fc1cc(COc2[nH]cnc2Oc2ncccn2)ccn1:

conformer	shape	relative energy (eV)
1	C3-C4-C5-O6 26°; C4-C5-O6-C7 72°; C5-O6-C7-N8 -176°; N10-C11-O12-C13 71°; C11-O12-C13-N14 14°	0.000
2	C3-C4-C5-O6 11°; C4-C5-O6-C7 86°; C5-O6-C7-N8 158°; N10-C11-O12-C13 80°; C11-O12-C13-N14 3°	0.013
3	C3-C4-C5-O6 -133°; C4-C5-O6-C7 68°; C5-O6-C7-N8 -164°; N10-C11-O12-C13 -85°; C11-O12-C13-N14 1°	0.134
4	C3-C4-C5-O6 7°; C4-C5-O6-C7 172°; C5-O6-C7-N8 -160°; N10-C11-O12-C13 80°; C11-O12-C13-N14 -169°	0.148

O=S(=O)(Nc1cccnc1)c1cc2c(s1)SCSC2:

conformer	shape	relative energy (eV)
1	O1-S2-N4-C5 58°; S2-N4-C5-C6 -65°; O1-S2-C11-C12 -24°	0.000
2	O1-S2-N4-C5 172°; S2-N4-C5-C6 65°; O1-S2-C11-C12 -18°	0.016
3	O1-S2-N4-C5 171°; S2-N4-C5-C6 65°; O1-S2-C11-C12 -20°	0.018
4	O1-S2-N4-C5 57°; S2-N4-C5-C6 111°; O1-S2-C11-C12 153°	0.058

NS(=O)(=O)c1ccc(NCc2nn[nH]n2)c2nccnc12:

conformer	shape	relative energy (eV)
1	H22-N1-S2-O3 -57°; N1-S2-C5-C6 130°; C7-C8-N9-C10 14°; C8-N9-C10-C11 61°; N9-C10-C11-N12 -120°; hydrogen bond N1-H···N20 2.30 Å	0.000
2	H22-N1-S2-O3 -26°; N1-S2-C5-C6 125°; C7-C8-N9-C10 -17°; C8-N9-C10-C11 -64°; N9-C10-C11-N12 -62°	0.047
3	H22-N1-S2-O3 100°; N1-S2-C5-C6 126°; C7-C8-N9-C10 16°; C8-N9-C10-C11 65°; N9-C10-C11-N12 63°	0.047
4	H22-N1-S2-O3 -159°; N1-S2-C5-C6 125°; C7-C8-N9-C10 15°; C8-N9-C10-C11 66°; N9-C10-C11-N12 68°	0.048
5	H22-N1-S2-O3 102°; N1-S2-C5-C6 125°; C7-C8-N9-C10 -1°; C8-N9-C10-C11 180°; N9-C10-C11-N12 -176°	0.076

CN(C)[C@@H]1CCC[C@H]1O:

conformer	shape	relative energy (eV)
1	C1-N2-C4-C5 47°; C7-C8-O9-H24 159°	0.000
2	C1-N2-C4-C5 -54°; C7-C8-O9-H24 -64°	0.006
3	C1-N2-C4-C5 -66°; C7-C8-O9-H24 -64°	0.098
4	C1-N2-C4-C5 -165°; C7-C8-O9-H24 60°	0.124